# Computed conformers (gas phase, atoms numbered as in the SMILES, hydrogens last, machine-learned potential, ±0.004 eV)

## CC(=O)NCC(=O)/N=C\F

| conformer | shape | ΔE (eV) |
| --- | --- | --- |
| 1 | C1-C2-N4-C5 -179°; C2-N4-C5-C6 180°; N4-C5-C6-O7 0°; C5-C6-N8-C9 -95° | 0.000 |
| 2 | C1-C2-N4-C5 -176°; C2-N4-C5-C6 169°; N4-C5-C6-O7 1°; C5-C6-N8-C9 95° | 0.001 |
| 3 | C1-C2-N4-C5 -177°; C2-N4-C5-C6 88°; N4-C5-C6-O7 144°; C5-C6-N8-C9 -87° | 0.062 |

## N/C=C/[C@@H](O)C1CCC1

| conformer | shape | ΔE (eV) |
| --- | --- | --- |
| 1 | H10-N1-C2-C3 -149°; C2-C3-C4-O5 115°; C3-C4-O5-H15 -47°; C3-C4-C6-C7 173° | 0.000 |
| 2 | H10-N1-C2-C3 149°; C2-C3-C4-O5 119°; C3-C4-O5-H15 -47°; C3-C4-C6-C7 173° | 0.001 |
| 3 | H10-N1-C2-C3 -18°; C2-C3-C4-O5 113°; C3-C4-O5-H15 -44°; C3-C4-C6-C7 -170° | 0.006 |
| 4 | H10-N1-C2-C3 18°; C2-C3-C4-O5 121°; C3-C4-O5-H15 -45°; C3-C4-C6-C7 58° | 0.039 |
| 5 | H10-N1-C2-C3 -151°; C2-C3-C4-O5 116°; C3-C4-O5-H15 -45°; C3-C4-C6-C7 57° | 0.040 |

## N/C=C\[C@@H](O)C1CCC1

| conformer | shape | ΔE (eV) |
| --- | --- | --- |
| 1 | H10-N1-C2-C3 -26°; C2-C3-C4-O5 52°; C3-C4-O5-H15 52°; C3-C4-C6-C7 67°; hydrogen bond N1-H···O5 2.21 Å | 0.000 |
| 2 | H10-N1-C2-C3 -25°; C2-C3-C4-O5 53°; C3-C4-O5-H15 46°; C3-C4-C6-C7 -175°; hydrogen bond N1-H···O5 2.22 Å | 0.001 |
| 3 | H10-N1-C2-C3 154°; C2-C3-C4-O5 -34°; C3-C4-O5-H15 -57°; C3-C4-C6-C7 56°; hydrogen bond N1-H···O5 2.15 Å | 0.032 |
| 4 | H10-N1-C2-C3 -15°; C2-C3-C4-O5 -35°; C3-C4-O5-H15 -52°; C3-C4-C6-C7 66°; hydrogen bond N1-H···O5 2.21 Å | 0.034 |
| 5 | H10-N1-C2-C3 19°; C2-C3-C4-O5 -34°; C3-C4-O5-H15 -60°; C3-C4-C6-C7 -179°; hydrogen bond N1-H···O5 2.15 Å | 0.039 |

## CC(=O)OCC(=O)O/N=C/[C@@H]1CO1

| conformer | shape | ΔE (eV) |
| --- | --- | --- |
| 1 | C1-C2-O4-C5 175°; C2-O4-C5-C6 -76°; O4-C5-C6-O7 0°; C5-C6-O8-N9 1°; C6-O8-N9-C10 -179° | 0.000 |
| 2 | C1-C2-O4-C5 -173°; C2-O4-C5-C6 76°; O4-C5-C6-O7 1°; C5-C6-O8-N9 -1°; C6-O8-N9-C10 177° | 0.006 |
| 3 | C1-C2-O4-C5 174°; C2-O4-C5-C6 -74°; O4-C5-C6-O7 -4°; C5-C6-O8-N9 179°; C6-O8-N9-C10 -179° | 0.103 |
| 4 | C1-C2-O4-C5 178°; C2-O4-C5-C6 163°; O4-C5-C6-O7 145°; C5-C6-O8-N9 -179°; C6-O8-N9-C10 173° | 0.131 |